Effects of one substituent (computed, gas phase, 298.15 K, from a machine-learned potential, ±0.6 kcal/mol)

Bond dissociation enthalpy:

| substituent | molecule | product | bond dissociation enthalpy (kcal/mol) |
| --- | --- | --- | --- |
| dimethylamino | CN(C)c1cccc(C(=O)NCCO)c1 | CN(C)c1[c]c(C(=O)NCCO)ccc1 + [H] | 110.2 |
| vinyl | C=Cc1cccc(C(=O)NCCO)c1 | C=Cc1[c]c(C(=O)NCCO)ccc1 + [H] | 110.4 |
| acetoxy | CC(=O)Oc1cccc(C(=O)NCCO)c1 | CC(=O)Oc1[c]c(C(=O)NCCO)ccc1 + [H] | 110.4 |
| methylthio | CSc1cccc(C(=O)NCCO)c1 | CSc1[c]c(C(=O)NCCO)ccc1 + [H] | 111.0 |
| carboxy | O=C(O)c1cccc(C(=O)NCCO)c1 | O=C(O)c1[c]c(C(=O)NCCO)ccc1 + [H] | 111.9 |
| methoxycarbonyl | COC(=O)c1cccc(C(=O)NCCO)c1 | COC(=O)c1[c]c(C(=O)NCCO)ccc1 + [H] | 111.9 |
| amino | Nc1cccc(C(=O)NCCO)c1 | Nc1[c]c(C(=O)NCCO)ccc1 + [H] | 112.1 |
| chloro | O=C(NCCO)c1cccc(Cl)c1 | O=C(NCCO)c1[c]c(Cl)ccc1 + [H] | 112.5 |

| substituent | molecule | product | bond dissociation enthalpy (kcal/mol) |
| --- | --- | --- | --- |
| dimethylphosphino | CP(C)COC(=N)CBr | CP(C)C[O] + N=[C]CBr | 91.9 |
| tert-butyl | CC(C)(C)COC(=N)CBr | CC(C)(C)C[O] + N=[C]CBr | 99.4 |
| dimethylamino | CN(C)COC(=N)CBr | CN(C)C[O] + N=[C]CBr | 99.7 |
| vinyl | C=CCOC(=N)CBr | C=CC[O] + N=[C]CBr | 100.0 |
| H | COC(=N)CBr | C[O] + N=[C]CBr | 100.0 |
| difluoromethyl | N=C(CBr)OCC(F)F | N=[C]CBr + [O]CC(F)F | 100.3 |
| cyano | N#CCOC(=N)CBr | N#CC[O] + N=[C]CBr | 100.6 |

Deprotonation enthalpy:

| substituent | molecule | product | deprotonation enthalpy (kcal/mol) |
| --- | --- | --- | --- |
| nitro | O=C(CCl)c1cccc([N+](=O)[O-])c1 | O=C([CH-]Cl)c1cccc([N+](=O)[O-])c1 | 341.2 |
| methylsulfonyl | CS(=O)(=O)c1cccc(C(=O)CCl)c1 | CS(=O)(=O)c1cccc(C(=O)[CH-]Cl)c1 | 342.7 |
| trifluoromethyl | O=C(CCl)c1cccc(C(F)(F)F)c1 | O=C([CH-]Cl)c1cccc(C(F)(F)F)c1 | 344.5 |
| carbamoyl | NC(=O)c1cccc(C(=O)CCl)c1 | NC(=O)c1cccc(C(=O)[CH-]Cl)c1 | 344.9 |
| methoxycarbonyl | COC(=O)c1cccc(C(=O)CCl)c1 | COC(=O)c1cccc(C(=O)[CH-]Cl)c1 | 347.2 |
| hydroxy | O=C(CCl)c1cccc(O)c1 | O=C([CH-]Cl)c1cccc(O)c1 | 349.3 |
| phenyl | O=C(CCl)c1cccc(-c2ccccc2)c1 | O=C([CH-]Cl)c1cccc(-c2ccccc2)c1 | 349.7 |
| dimethylamino | CN(C)c1cccc(C(=O)CCl)c1 | CN(C)c1cccc(C(=O)[CH-]Cl)c1 | 352.6 |